Reaction energies (calculated, isolated molecules, 298.15 K, from a machine-learned potential, ±0.7 kcal/mol)

{"reaction": "CC(C)(C)c1ccc(C2CC2)s1 + methane (C) = isobutane (CC(C)C) + Cc1ccc(C2CC2)s1", "type": "exchange of groups with methane", "reaction_enthalpy_kcal_per_mol": 4.7}
{"reaction": "CC(C)(C)c1ccc(C2CC2)s1 + chlorine (ClCl) = CC(C)(C)c1ccc(C2(Cl)CC2)s1 + hydrogen chloride (Cl)", "type": "chlorination of a saturated carbon", "reaction_enthalpy_kcal_per_mol": -28.6}
{"reaction": "CC(C)(C)c1ccc(C2CC2)s1 + hydrogen ([H][H]) = CCCc1ccc(C(C)(C)C)s1", "type": "opening of the three-membered ring with hydrogen", "reaction_enthalpy_kcal_per_mol": -36.4}
{"reaction": "CC(C)(C)c1ccc(C2CC2)s1 + chlorine (ClCl) = CC(C)(C)c1cc(Cl)c(C2CC2)s1 + hydrogen chloride (Cl)", "type": "chlorination of the aromatic ring", "reaction_enthalpy_kcal_per_mol": -28.9}
{"reaction": "CSCOC(=O)NCN + chlorine (ClCl) = NCNC(=O)OCSCCl + hydrogen chloride (Cl)", "type": "chlorination of a saturated carbon", "reaction_enthalpy_kcal_per_mol": -28.3}
{"reaction": "CSCOC(=O)NCN + water (O) = CSCO + NCNC(=O)O", "type": "hydrolysis of the C(=O)-O bond", "reaction_enthalpy_kcal_per_mol": 0.6}
{"reaction": "CSCOC(=O)NCN + water (O) = CSCOC(=O)O + NCN", "type": "hydrolysis of the C(=O)-N bond", "reaction_enthalpy_kcal_per_mol": 9.3}
{"reaction": "CSCOC(=O)NCN + hydrogen peroxide (OO) = CS(=O)COC(=O)NCN + water (O)", "type": "oxidation of the sulfur atom with hydrogen peroxide", "reaction_enthalpy_kcal_per_mol": -50.4}
{"reaction": "CC(C)c1cccc(Cl)n1 + chlorine (ClCl) = CC(CCl)c1cccc(Cl)n1 + hydrogen chloride (Cl)", "type": "chlorination of a saturated carbon", "reaction_enthalpy_kcal_per_mol": -29.1}
{"reaction": "CC(C)c1cccc(Cl)n1 + chlorine (ClCl) = CC(C)c1ccc(Cl)c(Cl)n1 + hydrogen chloride (Cl)", "type": "chlorination of the aromatic ring", "reaction_enthalpy_kcal_per_mol": -26.5}
{"reaction": "CC(C)c1cccc(Cl)n1 + nitric acid (O[N+](=O)[O-]) = CC(C)c1ccc([N+](=O)[O-])c(Cl)n1 + water (O)", "type": "nitration of the aromatic ring with nitric acid", "reaction_enthalpy_kcal_per_mol": -22.1}
{"reaction": "CC(C)c1cccc(Cl)n1 + chlorine (ClCl) = CC(C)(Cl)c1cccc(Cl)n1 + hydrogen chloride (Cl)", "type": "chlorination of a saturated carbon", "reaction_enthalpy_kcal_per_mol": -31.1}
{"reaction": "N#CCC(O)CC#N = N#CCC(=O)CC#N + hydrogen ([H][H])", "type": "loss of hydrogen from the alcohol", "reaction_enthalpy_kcal_per_mol": 20.6}
{"reaction": "N#CCC(O)CC#N + water (O) = N#CCC(O)CC(N)=O", "type": "addition of water to the C≡N bond", "reaction_enthalpy_kcal_per_mol": -21.7}
{"reaction": "N#CCC(O)CC#N + methane (C) = acetonitrile (CC#N) + CC(O)CC#N", "type": "exchange of groups with methane", "reaction_enthalpy_kcal_per_mol": -0.1}
{"reaction": "N#CCC(O)CC#N + chlorine (ClCl) = N#CCC(O)(Cl)CC#N + hydrogen chloride (Cl)", "type": "chlorination of a saturated carbon", "reaction_enthalpy_kcal_per_mol": -30.7}